# Isomers (calculated, isolated molecules, 298.15 K, machine-learned potential, ±2 kJ/mol)

## C5H6ClNO3

isomer: enthalpy above the lowest of these (kJ/mol)
O=C(O)/C=N/C(=O)CCCl: 0
O=C(C[C@H]1CO1)O/N=C\Cl: 276
O=C(CCl)O/N=C/[C@H]1CO1: 286

## C11H15NO2

Cc1ccc(C[C@H](CN)C(=O)O)cc1: 0
CC(C)OC(=O)Cc1ccc(N)cc1: 11
COC(=O)c1cc(C(C)(C)C)ccn1: 49
CC(=O)O[C@H](c1ccccc1)N(C)C: 71
CC(=O)[C@H]1CCC[C@H](O)c2cc[nH]c21: 77
CO/C(Cc1ccc(C)cc1)=N/CO: 128
CO[C@H](CC=O)Cc1ccc(N)cc1: 133
Nc1ccc(/C=C\OCCCO)cc1: 159
COC[C@H](CC=O)Cc1ccncc1: 161
N[C@](O)(CCc1ccccc1)[C@H]1CO1: 166
COCC/C(=N\O)c1ccc(C)cc1: 256
CCC(C)(C)c1ccc([N+](=O)[O-])cc1: 303